**Isomers (computed, isolated molecules, 298.15 K)**

C17H25FN4O2 (±1.4 kJ/mol)

isomer: relative enthalpy (kJ/mol)
- CO[C@@H]1CN(C(=O)Nc2ccccc2)[C@@H]2CCCC[C@]2(F)[C@H]1NN: 0
- CO[C@@H]1CN(C(=O)Nc2ccccc2)[C@@H]2CCCC[C@@]2(F)[C@@H]1NN: 14
- CO[C@@H]1CN(C(=O)Nc2ccccc2)[C@@H]2CCCC[C@]2(F)[C@@H]1NN: 21
- CO[C@@H]1CN(C(=O)Nc2ccccc2)[C@@H]2CCCC[C@@]2(F)[C@H]1NN: 27

C7H8S2 (±1.7 kJ/mol)

- CSc1ccc(S)cc1: 0
- CC(=S)Cc1cccs1: 49
- SC/C=C/c1cccs1: 52
- Sc1cscc1C1CC1: 89

C7H12O2S (±1.9 kJ/mol)

- O=C(O)[C@@H]1CCC[C@H](S)C1: 0
- COC(=O)[C@@H]1CC[C@H](S)C1: 66
- C=CC[C@@H](OC(C)=O)SC: 125
- COC/C=C/C(=O)CSC: 216
- CC(=O)C[C@@H]1C[C@H]1[S@](C)=O: 234
- C=C[C@@H](CO)OC/C=C\S: 270

C14H16O (±3 kJ/mol)

- COc1ccc(C2=C[C@@H]3CC[C@H]2C3)cc1: 0
- CC(=O)/C=C(\c1ccc(C)cc1)C1CC1: 17
- CC#C[C@@H]1CC[C@@H](Oc2ccccc2)C1: 77
- C#CC[C@@H]1CC[C@@H](Oc2ccccc2)C1: 90
- C#C[C@@H]1CC[C@H](c2ccc(OC)cc2)C1: 105
- C=CC/C(=C\Oc1ccccc1)C1CC1: 134
- Cc1ccc(/C=C(\C2CC2)[C@@H]2CO2)cc1: 141
- CC#C[C@@H]1CC[C@H]1c1ccc(OC)cc1: 161

C8H10ClNO2Si (±2 kJ/mol)

- NC(=O)CO[SiH2]c1ccc(Cl)cc1: 0
- NC(=O)[SiH2]OCc1ccc(Cl)cc1: 28
- O=C(O)[C@@H](N[SiH3])c1ccc(Cl)cc1: 63
- O=C(O)[C@@H]([SiH3])Nc1ccc(Cl)cc1: 130
- O=[N+]([O-])c1ccc([SiH2]CCCl)cc1: 387
- O=[N+]([O-])c1ccc([C@@H](Cl)C[SiH3])cc1: 409

C9H14O4 (±2 kJ/mol)

- CC(C)/C(O)=C/C(=O)CCC(=O)O: 0
- CC(C)CC(=O)C(=O)CCC(=O)O: 27
- COC(=O)CC(=O)/C=C(\O)C(C)C: 57

C9H13BO2 (±0.9 kJ/mol)

- C=CC/C=C/C=C/C=C/B(O)O: 0
- C=CC/C=C/C=C/C=C\B(O)O: 6
- C=CC/C=C/C=C\C=C\B(O)O: 6
- C=CC/C=C/C=C\C=C/B(O)O: 14

C6H11NOSi (±0.8 kJ/mol)

- C#CC/N=C(\C[SiH3])OC: 0
- C#CC/N=C(/C[SiH3])OC: 17